Computed geometry (isolated molecules, Å, at the energy minimum)

41
C15H26
C 0.3166 0.2867 -1.3679
C -2.2799 -0.5689 -2.6001
H 2.0675 1.2043 -2.1363
C 1.8089 2.0584 -0.2028
C 0.2975 -0.4568 -2.7088
H -2.6664 -1.9623 -1.0311
H 1.5403 -0.7203 0.8880
H 2.6552 1.1732 1.5686
H 1.1515 -1.1408 -2.7419
H 1.8117 2.6860 1.8431
H -3.6837 -0.5395 -0.9732
H 2.7354 2.6000 -0.4071
C 1.7632 1.7452 1.2883
H 1.2460 1.3351 3.7824
C 0.5006 -0.4475 1.0982
H 0.4706 0.2820 -3.4961
H 0.3366 -2.4222 2.0342
H 1.8304 -0.9965 3.3932
C 1.7226 0.8638 -1.1561
C 0.0631 -1.3843 2.2284
H -1.0177 -1.3475 2.3791
H -0.4688 0.9730 3.6672
H -0.9349 -2.2316 -2.5814
H 0.9933 2.7472 -0.4465
C -0.2687 -0.5773 -0.2190
H -0.9961 -1.4083 -4.1150
C 0.5352 0.9623 1.7332
C 0.7605 -0.7814 3.4428
H -3.0893 -0.9278 -3.2388
H -2.1315 -0.6324 0.8923
H 0.3903 -1.1617 4.3938
C -2.6591 -0.8742 -1.1516
C -0.9762 -1.2392 -3.0370
H -2.2223 0.5120 -2.7590
C -1.7659 -0.2704 -0.0698
C 0.5120 0.7189 3.2619
H 2.4226 0.0789 -0.8548
H -0.3563 1.5239 1.4402
H -1.9002 0.8151 -0.0585
H -0.1731 -1.6313 -0.5094
H -0.3417 1.1563 -1.4726

Structure: C1CC[C@@H]2CCC[C@@H]3CCC[C@H]3[C@H]2CC1